Calculated electron affinities of radicals (isolated molecules, 298.15 K, ±2 kJ/mol)

| radical | anion | electron affinity (kJ/mol) |
| --- | --- | --- |
| [O]Cc1ccc2cc(F)oc2c1 | [O-]Cc1ccc2cc(F)oc2c1 | 222.8 |